## Conformers (calculated, gas phase, atoms numbered as in the SMILES, hydrogens last, ±0.1 kcal/mol)

### OCNCc1cc(S)cc(C(F)(F)F)c1

conformer	shape	energy above the lowest (kcal/mol)
1	H16-O1-C2-N3 75°; O1-C2-N3-C4 55°; C2-N3-C4-C5 68°; N3-C4-C5-C6 -125°; C6-C7-S8-H23 176°	0.00
2	H16-O1-C2-N3 75°; O1-C2-N3-C4 55°; C2-N3-C4-C5 67°; N3-C4-C5-C6 -121°; C6-C7-S8-H23 0°	0.04
3	H16-O1-C2-N3 -81°; O1-C2-N3-C4 63°; C2-N3-C4-C5 174°; N3-C4-C5-C6 -41°; C6-C7-S8-H23 -3°	0.15
4	H16-O1-C2-N3 -172°; O1-C2-N3-C4 59°; C2-N3-C4-C5 67°; N3-C4-C5-C6 -127°; C6-C7-S8-H23 -4°	0.19
5	H16-O1-C2-N3 -52°; O1-C2-N3-C4 -70°; C2-N3-C4-C5 -60°; N3-C4-C5-C6 96°; C6-C7-S8-H23 -3°	0.34

### OCNCc1cnno1

conformer	shape	energy above the lowest (kcal/mol)
1	H10-O1-C2-N3 53°; O1-C2-N3-C4 73°; C2-N3-C4-C5 65°; N3-C4-C5-C6 -114°	0.00
2	H10-O1-C2-N3 -68°; O1-C2-N3-C4 -55°; C2-N3-C4-C5 71°; N3-C4-C5-C6 -137°	0.15
3	H10-O1-C2-N3 167°; O1-C2-N3-C4 -62°; C2-N3-C4-C5 -82°; N3-C4-C5-C6 -16°	0.37
4	H10-O1-C2-N3 77°; O1-C2-N3-C4 54°; C2-N3-C4-C5 71°; N3-C4-C5-C6 -110°	0.98
5	H10-O1-C2-N3 170°; O1-C2-N3-C4 -58°; C2-N3-C4-C5 -68°; N3-C4-C5-C6 114°	1.14